**Geometry (calculated, gas phase, Å, at the energy minimum)**

**CN(CS)c1c(C#N)sc(OCNO)c1O, C8H11N3O3S2**

27
CN(CS)c1c(C#N)sc(OCNO)c1O
O 2.09 -2.62 1.97
H 1.24 3.33 0.59
H -0.37 -3.02 1.32
H 1.88 1.80 0.00
S -1.37 4.02 -1.54
H 1.24 2.99 -1.15
C -2.66 0.85 -1.65
H 1.87 -1.06 0.98
C 0.37 -3.56 0.73
H -0.03 -4.51 0.39
N -0.21 1.97 -0.01
H -1.07 3.66 0.76
C 0.05 -1.60 -0.57
C -1.54 0.18 -1.12
C 0.47 -0.39 -0.11
S -1.47 -1.54 -1.37
H -2.23 2.49 0.13
O 0.72 -2.77 -0.42
C -1.26 2.96 -0.05
N -3.60 1.36 -2.10
H 2.23 -4.27 0.96
H 2.05 -2.67 2.93
C -0.43 0.68 -0.44
N 1.51 -3.85 1.54
O 1.59 -0.20 0.63
H -2.18 3.23 -2.25
C 1.12 2.55 -0.16

Rotational constants (GHz): 0.836, 0.251, 0.202

**CN(CS)c1nccnc1OC(F)(F)F, C7H8F3N3OS**

23
CN(CS)c1nccnc1OC(F)(F)F
C 0.47 -2.02 -0.65
S 0.81 -0.41 -3.55
N -0.31 1.47 -1.04
H 1.37 -1.74 -0.12
C -0.01 2.66 0.99
N 0.06 1.51 1.70
C 0.02 -0.82 3.07
C -0.06 0.40 1.04
H -0.12 -2.69 -0.01
H -1.37 -0.01 -2.62
F -0.97 -0.18 3.68
O -0.09 -0.80 1.72
N -0.31 -0.85 -1.05
C -0.21 0.33 -0.37
C -0.61 -0.77 -2.46
F 1.17 -0.33 3.50
H 0.77 -2.55 -1.55
H 0.09 3.58 1.54
C -0.23 2.63 -0.36
H -0.33 3.54 -0.94
H 0.92 0.87 -3.17
F -0.05 -2.10 3.42
H -0.99 -1.73 -2.79

Rotational constants (GHz): 0.956, 0.334, 0.268

**CN(CS[C@H](C#N)[P@@](C)C[C@H](O)C1CCCC1)c1nccnn1, C15H24N5OPS**

47
CN(CS[C@H](C#N)[P@@](C)C[C@H](O)C1CCCC1)c1nccnn1
H 1.90 -2.23 0.55
H -2.99 2.42 1.68
C -1.90 -2.47 1.32
N -0.06 3.92 0.11
H 2.48 -4.25 -2.01
H -1.12 -1.55 -1.21
H -2.70 -2.26 0.60
C 0.76 4.90 0.49
H 1.20 -1.10 -3.91
H 1.17 -4.87 -3.03
C 0.77 -2.60 -1.00
C -2.51 0.35 0.27
S -1.84 0.68 2.87
H -1.04 2.92 4.97
H -1.31 4.65 4.71
O 2.04 -2.41 -0.38
C -0.17 -1.44 -0.67
C -1.71 3.66 4.53
H 0.02 -2.81 -2.96
C 1.79 -1.56 -3.12
H -0.64 1.07 0.82
C 1.00 -2.74 -2.49
C -0.92 3.93 2.24
C 3.07 -2.18 -3.70
H 2.04 -3.60 -4.95
H -3.52 2.27 3.36
C -1.36 0.33 1.16
H 3.46 -1.62 -4.54
C 2.65 -3.60 -4.05
N -0.91 3.42 1.00
P -0.49 -1.33 1.14
H -2.30 -2.41 2.33
H 1.43 5.28 -0.26
H 0.30 -0.51 -0.99
C 1.81 -4.01 -2.84
N -3.43 0.33 -0.44
N -0.09 4.89 2.70
C -2.66 2.31 2.71
H -1.54 -3.49 1.16
H -2.69 3.57 4.99
H 3.50 -4.27 -4.23
H 3.84 -2.21 -2.92
H 1.43 6.14 2.13
H 0.32 -3.54 -0.63
N -1.86 3.44 3.10
H 2.01 -0.79 -2.38
C 0.75 5.37 1.80

Rotational constants (GHz): 0.362, 0.106, 0.090

**CN(CS[C@H]1CCCC[C@H]2S[C@H]21)c1nnns1, C10H16N4S3**

33
CN(CS[C@H]1CCCC[C@H]2S[C@H]21)c1nnns1
C -0.53 0.33 0.88
H -0.81 -0.56 -2.46
H -1.60 2.81 -1.17
H -0.11 0.89 -1.78
N 2.38 -1.38 1.03
N 2.88 0.78 -1.67
C -1.70 1.16 1.37
C -2.26 0.88 -1.84
C 1.83 -0.57 2.11
H 0.08 -1.24 -0.41
N 3.11 -0.20 -2.45
H -3.08 0.19 -1.64
C -0.93 0.17 -1.66
S 0.03 -0.65 2.32
H -1.64 -1.19 -0.14
S -3.41 0.53 1.24
H -2.91 2.89 0.97
H 2.14 0.46 1.95
C -2.58 1.98 0.50
H 2.25 -3.11 2.16
H 1.28 -3.15 0.67
C -0.77 -0.57 -0.33
H -3.34 2.66 -1.34
C 2.61 -0.81 -0.17
H 3.06 -3.30 0.60
C 2.23 -2.82 1.11
S 2.98 -1.67 -1.60
H -2.35 1.18 -2.89
H 2.24 -0.94 3.05
C -2.45 2.13 -1.00
H -1.51 1.60 2.34
H 0.29 1.03 0.66
N 2.58 0.50 -0.39

Rotational constants (GHz): 0.590, 0.249, 0.200

**CN(CS[C@H]1CCCC[C@H]2S[C@@H]21)c1nnns1, C10H16N4S3**

33
CN(CS[C@H]1CCCC[C@H]2S[C@@H]21)c1nnns1
H 2.26 1.57 1.34
C -1.47 1.13 -3.02
C 1.67 -0.40 2.09
C -0.66 -1.39 1.34
C -1.44 -0.14 0.88
C 0.16 1.51 1.82
H -0.98 -1.88 -1.53
H 0.68 -2.16 2.78
H -2.10 0.21 1.68
C -1.64 -1.07 -1.83
S -0.55 2.70 0.64
C -0.40 0.90 0.61
N -0.83 -0.07 -2.50
C 0.51 -0.10 -2.40
H 1.98 -0.73 1.09
H -1.38 -2.14 1.67
H -0.13 -1.81 0.48
H -0.49 1.43 2.69
H 1.91 1.55 3.07
N 1.18 -1.09 -1.82
C 1.59 1.15 2.10
H -1.43 1.95 -2.29
S 1.57 1.13 -2.95
S -2.64 -0.47 -0.45
H -0.10 -0.71 3.33
N 2.51 -0.86 -1.84
H -2.51 0.90 -3.22
H -0.99 1.43 -3.94
H -2.37 -1.46 -2.54
H 0.36 0.58 -0.09
N 2.90 0.22 -2.39
H 2.46 -0.72 2.77
C 0.38 -1.16 2.46

Rotational constants (GHz): 0.437, 0.335, 0.282